## Conformers (computed, isolated molecules, atoms numbered as in the SMILES, hydrogens last, machine-learned potential, ±0.004 eV)

### CC(C)c1ccc(C(N)=O)cn1

conformer	shape	relative energy (eV)
1	C1-C2-C4-C5 120°; C6-C7-C8-N9 -19°; C7-C8-N9-H22 -23°	0.000
2	C1-C2-C4-C5 -62°; C6-C7-C8-N9 -18°; C7-C8-N9-H22 -172°	0.038

### CC(C)c1ccc(C2CC2)nc1

conformer	shape	relative energy (eV)
1	C1-C2-C4-C5 63°; C6-C7-C8-C9 147°	0.000
2	C1-C2-C4-C5 62°; C6-C7-C8-C9 -35°	0.075

### CC(C)c1ccc(C=O)nc1

conformer	shape	relative energy (eV)
1	C1-C2-C4-C5 62°; C6-C7-C8-O9 0°	0.000
2	C1-C2-C4-C5 -118°; C6-C7-C8-O9 0°	0.016
3	C1-C2-C4-C5 62°; C6-C7-C8-O9 -179°	0.190

### CC(C)c1ccc(CN)nc1

conformer	shape	relative energy (eV)
1	C1-C2-C4-C5 66°; C6-C7-C8-N9 -124°; C7-C8-N9-H23 -54°	0.000
2	C1-C2-C4-C5 -121°; C6-C7-C8-N9 126°; C7-C8-N9-H23 -62°	0.014
3	C1-C2-C4-C5 67°; C6-C7-C8-N9 -124°; C7-C8-N9-H23 -169°	0.028
4	C1-C2-C4-C5 62°; C6-C7-C8-N9 -62°; C7-C8-N9-H23 66°	0.128

### CC(C)c1ccc(CO)nc1

conformer	shape	relative energy (eV)
1	C1-C2-C4-C5 62°; C6-C7-C8-O9 -179°; C7-C8-O9-H23 -2°; hydrogen bond O9-H···N10 1.97 Å	0.000
2	C1-C2-C4-C5 58°; C6-C7-C8-O9 -1°; C7-C8-O9-H23 -180°	0.101
3	C1-C2-C4-C5 -119°; C6-C7-C8-O9 -2°; C7-C8-O9-H23 178°	0.116

### CC(C)c1ccc(S)cn1

conformer	shape	relative energy (eV)
1	C1-C2-C4-C5 -121°; C6-C7-S8-H20 180°	0.000
2	C1-C2-C4-C5 -59°; C6-C7-S8-H20 -178°	0.035